# Conformers (computed, gas phase, atoms numbered as in the SMILES, hydrogens last, ±0.4 kJ/mol)

## CO[C@@]12CC[C@H](C#C[C@@H]3CCSC3)[C@@]1([N+](=O)[O-])Cc1[nH]ccc1C2

| conformer | shape | energy above the lowest (kJ/mol) |
| --- | --- | --- |
| 1 | C1-O2-C3-C4 83°; C6-C14-N15-O16 105° | 0.0 |
| 2 | C1-O2-C3-C4 83°; C6-C14-N15-O16 104° | 0.1 |
| 3 | C1-O2-C3-C4 83°; C6-C14-N15-O16 -73° | 0.3 |
| 4 | C1-O2-C3-C4 83°; C6-C14-N15-O16 -70° | 2.3 |
| 5 | C1-O2-C3-C4 83°; C6-C14-N15-O16 -71° | 2.8 |

## O=C(OCS)c1cccc(C(F)(F)F)c1

| conformer | shape | energy above the lowest (kJ/mol) |
| --- | --- | --- |
| 1 | O1-C2-O3-C4 2°; C2-O3-C4-S5 77°; O3-C4-S5-H18 -80°; O1-C2-C6-C7 2°; C9-C10-C11-F12 34° | 0.0 |
| 2 | O1-C2-O3-C4 -1°; C2-O3-C4-S5 -78°; O3-C4-S5-H18 79°; O1-C2-C6-C7 178°; C9-C10-C11-F12 27° | 0.6 |
| 3 | O1-C2-O3-C4 -1°; C2-O3-C4-S5 177°; O3-C4-S5-H18 74°; O1-C2-C6-C7 2°; C9-C10-C11-F12 26° | 8.8 |
| 4 | O1-C2-O3-C4 0°; C2-O3-C4-S5 178°; O3-C4-S5-H18 76°; O1-C2-C6-C7 -178°; C9-C10-C11-F12 -144° | 9.4 |

## CC(=O)[C@@H]1CCc2nsc(C(=O)O[C@@H]3CCO[C@H]3Cl)c21

| conformer | shape | energy above the lowest (kJ/mol) |
| --- | --- | --- |
| 1 | C1-C2-C4-C5 72°; S9-C10-C11-O12 12°; C10-C11-O13-C14 -177°; C11-O13-C14-C15 -169° | 0.0 |
| 2 | C1-C2-C4-C5 -177°; S9-C10-C11-O12 173°; C10-C11-O13-C14 179°; C11-O13-C14-C15 -82° | 3.2 |
| 3 | C1-C2-C4-C5 64°; S9-C10-C11-O12 13°; C10-C11-O13-C14 -179°; C11-O13-C14-C15 -76° | 3.7 |
| 4 | C1-C2-C4-C5 104°; S9-C10-C11-O12 10°; C10-C11-O13-C14 178°; C11-O13-C14-C15 -78° | 10.6 |

## CC(=O)[C@@H]1CCc2nsc(C(=O)O[C@H]3CCO[C@@H]3Cl)c21

| conformer | shape | energy above the lowest (kJ/mol) |
| --- | --- | --- |
| 1 | C1-C2-C4-C5 -175°; S9-C10-C11-O12 175°; C10-C11-O13-C14 180°; C11-O13-C14-C15 172° | 0.0 |
| 2 | C1-C2-C4-C5 -159°; S9-C10-C11-O12 177°; C10-C11-O13-C14 -179°; C11-O13-C14-C15 173° | 0.4 |
| 3 | C1-C2-C4-C5 -179°; S9-C10-C11-O12 175°; C10-C11-O13-C14 179°; C11-O13-C14-C15 82° | 1.9 |
| 4 | C1-C2-C4-C5 -85°; S9-C10-C11-O12 9°; C10-C11-O13-C14 177°; C11-O13-C14-C15 91° | 2.2 |
| 5 | C1-C2-C4-C5 63°; S9-C10-C11-O12 -5°; C10-C11-O13-C14 178°; C11-O13-C14-C15 79° | 3.8 |